Computed conformers (isolated molecules, atoms numbered as in the SMILES, hydrogens last, machine-learned potential, ±0.1 kcal/mol)

**C[C@H]([C@H]1C[C@]2(Cl)CCC[C@H]2CN1)[C@H]1CCSc2nc(CN)nnc21**

| conformer | shape | relative energy (kcal/mol) |
| --- | --- | --- |
| 1 | C1-C2-C3-C4 58°; C1-C2-C13-C14 68°; N18-C19-C20-N21 -52°; C19-C20-N21-H49 -63° | 0.00 |
| 2 | C1-C2-C3-C4 53°; C1-C2-C13-C14 75°; N18-C19-C20-N21 -43°; C19-C20-N21-H49 -65°; C2 on C3 axial; Cl6 on C5 axial; C7 on C5 equatorial; C9 on C10 equatorial | 0.82 |
| 3 | C1-C2-C3-C4 47°; C1-C2-C13-C14 -96°; N18-C19-C20-N21 -43°; C19-C20-N21-H49 173° | 1.08 |
| 4 | C1-C2-C3-C4 -69°; C1-C2-C13-C14 179°; N18-C19-C20-N21 -43°; C19-C20-N21-H49 56° | 1.93 |

**C[C@H]([C@H]1C[C@@]2(Cl)CCC[C@@H]2CN1)[C@H]1CCSc2nc(CN)nnc21**

| conformer | shape | relative energy (kcal/mol) |
| --- | --- | --- |
| 1 | C1-C2-C3-C4 -61°; C1-C2-C13-C14 176°; N18-C19-C20-N21 -57°; C19-C20-N21-H49 -63°; C2 on C3 equatorial; Cl6 on C5 axial; C7 on C5 equatorial; C9 on C10 equatorial | 0.00 |
| 2 | C1-C2-C3-C4 -61°; C1-C2-C13-C14 176°; N18-C19-C20-N21 162°; C19-C20-N21-H49 49°; C2 on C3 equatorial; Cl6 on C5 axial; C7 on C5 equatorial; C9 on C10 equatorial | 0.18 |
| 3 | C1-C2-C3-C4 -62°; C1-C2-C13-C14 176°; N18-C19-C20-N21 -46°; C19-C20-N21-H49 57°; C2 on C3 equatorial; Cl6 on C5 axial; C7 on C5 equatorial; C9 on C10 equatorial | 0.93 |
| 4 | C1-C2-C3-C4 83°; C1-C2-C13-C14 -72°; N18-C19-C20-N21 -45°; C19-C20-N21-H49 173°; C2 on C3 equatorial; Cl6 on C5 axial; C7 on C5 equatorial; C9 on C10 equatorial | 2.33 |
| 5 | C1-C2-C3-C4 -179°; C1-C2-C13-C14 75°; N18-C19-C20-N21 -105°; C19-C20-N21-H49 -57°; C2 on C3 equatorial; Cl6 on C5 axial; C7 on C5 equatorial; C9 on C10 equatorial | 2.42 |

**CP(C)N1CCCC[C@H]1C(F)F**

| conformer | shape | relative energy (kcal/mol) |
| --- | --- | --- |
| 1 | C1-P2-N4-C5 57°; C8-C9-C10-F11 -177°; P2 on N4 equatorial; C10 on C9 axial | 0.00 |
| 2 | C1-P2-N4-C5 65°; C8-C9-C10-F11 -59°; P2 on N4 axial; C10 on C9 equatorial | 2.01 |
| 3 | C1-P2-N4-C5 36°; C8-C9-C10-F11 -58°; P2 on N4 equatorial; C10 on C9 equatorial | 2.03 |
| 4 | C1-P2-N4-C5 56°; C8-C9-C10-F11 44°; P2 on N4 axial; C10 on C9 equatorial | 2.67 |
| 5 | C1-P2-N4-C5 -104°; C8-C9-C10-F11 48°; P2 on N4 axial; C10 on C9 equatorial | 4.52 |